Computed geometry and vibrations (gas phase, Å, at the energy minimum)

CC(=O)[C@@H]1CC[C@@H]2CCCC[C@@H]2CS1, C12H20OS:

Vibrational wavenumbers, cm⁻¹: 57, 66, 98, 115, 143, 179, 188, 231, 261, 264, 295, 318, 332, 377, 400, 440, 465, 488, 535, 558, 610, 630, 714, 738, 769, 808, 823, 857, 860, 886, 899, 939, 960, 975, 978, 1006, 1023, 1040, 1069, 1078, 1100, 1118, 1125, 1134, 1159, 1184, 1206, 1213, 1222, 1240, 1276, 1285, 1297, 1303, 1339, 1344, 1348, 1364, 1371, 1374, 1387, 1387, 1392, 1398, 1406, 1421, 1464, 1472, 1479, 1486, 1490, 1491, 1496, 1506, 1510, 1757, 3004, 3011, 3016, 3018, 3020, 3023, 3035, 3036, 3044, 3049, 3050, 3061, 3063, 3067, 3074, 3079, 3101, 3105, 3124, 3166
Zero-point energy: 190.4 kcal/mol
Entropy at 298.15 K (vibrations below 60 cm^-1 counted as 60): 483.7 J/(mol K)
Rotational constants (GHz): 1.205, 0.389, 0.378

34
CC(=O)[C@@H]1CC[C@@H]2CCCC[C@@H]2CS1 C12H20OS
H 1.8585 -0.2359 -1.2294
H -2.7720 -1.3965 1.5918
H 1.7051 -1.1534 1.8278
S -0.5976 -0.9397 2.2311
C 1.1918 0.5822 0.6437
H -1.7470 -3.6883 2.2088
H -1.3491 1.0960 -1.5604
C -2.1442 -0.1547 -0.0435
H -2.8293 -0.5687 -0.7885
H 0.9223 1.8508 -2.4258
C -1.9421 -3.8313 1.1485
C -0.0575 1.3234 0.1489
C -1.5502 -2.6113 0.3560
H 0.7816 -1.5277 0.3853
C -1.8808 -1.2648 0.9726
H -0.3764 -0.3211 -1.2658
H 3.1351 -0.0487 -0.0443
C 1.3602 2.4596 -1.6290
H -0.6507 1.5713 1.0330
H 3.3370 1.6160 -1.8941
C 2.6096 1.7698 -1.0957
H 1.6230 1.1882 1.4485
C 0.8838 -0.8080 1.1994
H -1.4092 -4.7003 0.7756
O -0.9991 -2.6960 -0.7220
C 0.3479 2.6471 -0.5059
H 0.7907 3.2967 0.2561
H 1.6142 3.4241 -2.0709
H -3.0144 -3.9915 1.0213
C 2.2461 0.4353 -0.4563
C -0.9451 0.4627 -0.7668
H 3.0848 2.4147 -0.3503
H -0.5464 3.1553 -0.8731
H -2.6803 0.6445 0.4735

CC(=O)[C@@H]1CC[C@@H]2CCCC[C@H]2CS1, C12H20OS:

Vibrational wavenumbers, cm⁻¹: 47, 52, 90, 119, 129, 157, 202, 219, 239, 267, 289, 320, 334, 353, 405, 429, 463, 475, 517, 546, 554, 604, 686, 754, 778, 808, 826, 868, 886, 904, 914, 940, 961, 973, 992, 1009, 1042, 1054, 1076, 1099, 1100, 1117, 1129, 1132, 1147, 1181, 1196, 1211, 1231, 1258, 1276, 1280, 1291, 1297, 1319, 1331, 1342, 1359, 1372, 1379, 1388, 1390, 1393, 1396, 1399, 1408, 1457, 1472, 1484, 1488, 1488, 1490, 1494, 1498, 1507, 1774, 2972, 2998, 3005, 3008, 3017, 3021, 3023, 3024, 3033, 3040, 3044, 3060, 3064, 3075, 3076, 3079, 3085, 3098, 3118, 3164
Zero-point energy: 189.9 kcal/mol
Entropy at 298.15 K (vibrations below 60 cm^-1 counted as 60): 489.5 J/(mol K)
Rotational constants (GHz): 1.342, 0.338, 0.301

34
CC(=O)[C@@H]1CC[C@@H]2CCCC[C@H]2CS1 C12H20OS
H 0.1236 1.1103 2.5532
H 0.0409 -4.4042 0.4082
S -0.6893 2.2377 0.6737
H -1.7472 1.5345 -2.2290
H -2.1807 0.0601 -0.3996
H 1.3389 -3.2595 0.1117
H 1.6899 -1.3039 1.7165
C 0.0261 3.3646 -1.6486
H 0.9636 1.6158 -0.8777
H 1.2583 0.9927 1.2195
H -0.2821 0.6889 -2.6882
C -0.8852 1.0003 -1.8298
C -0.2617 -0.5423 1.2401
H 0.6401 -1.1222 3.1102
H 1.1149 5.2029 -1.6129
C 0.6613 -1.4458 2.0670
H -0.5984 -2.7871 -1.3654
C 0.3051 -2.9206 1.9607
C 0.3213 -3.3542 0.5033
C 1.2643 4.1634 -1.3389
H 1.5195 4.0782 -0.2840
H 2.0938 3.7546 -1.9188
H 0.6882 -0.8268 -0.6724
H -1.6466 -2.6383 0.0319
H 1.0026 -3.5173 2.5503
C -0.0576 1.9802 -1.0147
H -1.2817 -0.6395 1.6311
O -0.8569 3.7876 -2.3591
H -1.7887 -0.9175 -1.7923
C 0.2028 0.8924 1.4867
C -1.3612 -0.2277 -1.0608
C -0.3074 -0.9855 -0.2345
C -0.6188 -2.4847 -0.3164
H -0.6917 -3.0871 2.3791

CC(=O)[C@@H]1CC[C@H]2CCCC[C@@H]2CS1, C12H20OS:

Vibrational wavenumbers, cm⁻¹: 36, 75, 82, 118, 124, 177, 218, 230, 236, 258, 276, 321, 334, 340, 410, 442, 466, 474, 503, 551, 561, 609, 676, 750, 759, 822, 838, 865, 873, 884, 924, 938, 957, 969, 986, 1030, 1045, 1057, 1074, 1090, 1106, 1115, 1126, 1131, 1154, 1177, 1199, 1214, 1223, 1247, 1282, 1284, 1292, 1295, 1320, 1337, 1340, 1359, 1371, 1376, 1381, 1391, 1391, 1396, 1399, 1411, 1466, 1471, 1482, 1489, 1490, 1492, 1494, 1507, 1508, 1761, 2973, 2998, 3010, 3012, 3018, 3022, 3026, 3038, 3042, 3044, 3060, 3062, 3063, 3071, 3074, 3079, 3092, 3098, 3118, 3164
Zero-point energy: 190.0 kcal/mol
Entropy at 298.15 K (vibrations below 60 cm^-1 counted as 60): 487.3 J/(mol K)
Rotational constants (GHz): 1.365, 0.345, 0.321

34
CC(=O)[C@@H]1CC[C@H]2CCCC[C@@H]2CS1 C12H20OS
H -3.9046 -2.0350 -1.2304
H 1.0639 -0.6915 1.6663
C -0.7775 -0.9981 -2.2845
H 1.2871 0.5752 -2.1307
O 3.3240 -0.2053 1.3092
H 5.0048 1.6839 1.4566
H -0.5559 -1.5271 0.3389
C 4.0074 2.0483 1.6811
H 3.9653 2.3685 2.7239
H 1.5677 -0.3764 -0.6822
C -2.8330 -1.8567 -1.1290
H -1.1571 1.3219 1.2146
H 1.4104 2.2760 2.0465
S 1.2413 1.9585 -0.2490
H -2.9457 -1.2958 0.9513
H -0.3868 -0.5886 -3.2188
C -2.5646 -0.8853 0.0138
C 0.6035 0.2615 1.9279
H -2.7955 -0.4292 -2.7331
C -0.8355 0.2951 1.4074
C 2.9984 0.9512 1.4742
C -2.2557 -1.3339 -2.4375
C -0.5401 0.0006 -1.1494
H -2.3974 -2.0635 -3.2362
C 1.5350 1.3709 1.4491
H -1.4852 -0.0901 2.1965
H -0.2114 -1.9129 -2.0782
H -3.1049 0.0508 -0.1644
H -1.1149 0.9076 -1.3734
C -1.0749 -0.5737 0.1674
C 0.9332 0.4004 -1.1138
H 3.7688 2.9090 1.0590
H 0.6015 0.3038 3.0194
H -2.3716 -2.8201 -0.8923

COc1cc(N(C)CC=O)c(/C=C/C#N)s1, C11H12N2O2S:

Vibrational wavenumbers, cm⁻¹: 33, 49, 58, 67, 100, 103, 120, 124, 158, 184, 199, 202, 228, 254, 256, 311, 338, 364, 409, 431, 442, 499, 506, 519, 560, 567, 615, 702, 749, 782, 792, 798, 821, 918, 991, 1013, 1038, 1056, 1067, 1097, 1146, 1158, 1182, 1204, 1228, 1241, 1250, 1276, 1283, 1314, 1321, 1353, 1407, 1436, 1463, 1468, 1488, 1500, 1504, 1515, 1516, 1535, 1591, 1655, 1784, 2264, 2952, 2988, 2991, 3035, 3058, 3094, 3110, 3152, 3172, 3177, 3185, 3245
Zero-point energy: 134.0 kcal/mol
Entropy at 298.15 K (vibrations below 60 cm^-1 counted as 60): 555.8 J/(mol K)
Rotational constants (GHz): 0.578, 0.320, 0.229

28
COc1cc(N(C)CC=O)c(/C=C/C#N)s1 C11H12N2O2S
C -0.6462 -3.6454 -0.7258
H -2.5627 1.2408 -0.5951
H 4.1132 2.3689 -2.0693
C -0.1212 0.0011 -0.0154
C -2.5010 0.3877 0.0910
N -2.1473 -5.6079 0.0304
H 0.0617 -3.8581 -1.5158
C 0.1747 1.4060 2.5040
H -3.3062 0.4645 0.8198
H -1.4815 -2.2615 0.6143
C 1.8345 0.2778 -1.2123
C 0.0592 -1.2820 -0.4894
C -1.4743 -4.7239 -0.3020
S 1.4806 -1.3874 -1.4791
H 2.3797 2.7496 -1.9220
C 0.9082 0.9045 -0.4244
O 0.8802 2.3299 2.8230
H -1.8931 1.6866 2.2214
C 3.1960 2.1346 -1.5424
H 3.3228 2.3067 -0.4736
N -1.2214 0.3512 0.7983
H -2.6353 -0.5250 -0.4812
H 0.9584 1.9447 -0.1497
C -1.0151 1.5511 1.5841
H 0.3468 0.3853 2.8868
H -0.9006 2.4656 0.9885
O 2.9382 0.7572 -1.7975
C -0.7482 -2.4226 -0.1668

COc1cc(N(C)CC=O)c(/C=C\C#N)s1, C11H12N2O2S:

Vibrational wavenumbers, cm⁻¹: 29, 48, 62, 69, 94, 109, 116, 134, 147, 171, 191, 205, 234, 268, 278, 323, 347, 369, 400, 431, 464, 496, 533, 555, 575, 593, 683, 709, 726, 741, 753, 779, 810, 913, 960, 994, 1041, 1056, 1068, 1095, 1143, 1158, 1179, 1181, 1196, 1211, 1254, 1280, 1291, 1295, 1352, 1408, 1415, 1445, 1462, 1469, 1489, 1500, 1504, 1508, 1513, 1525, 1581, 1639, 1787, 2255, 2947, 2988, 2993, 3032, 3060, 3092, 3106, 3150, 3168, 3175, 3214, 3239
Zero-point energy: 134.1 kcal/mol
Entropy at 298.15 K (vibrations below 60 cm^-1 counted as 60): 552.7 J/(mol K)
Rotational constants (GHz): 0.592, 0.364, 0.251

28
COc1cc(N(C)CC=O)c(/C=C\C#N)s1 C11H12N2O2S
H 1.6934 -1.5837 -0.5163
H 0.8985 -1.6124 3.9715
C 0.6352 -1.3187 1.3357
H 0.8477 2.3718 -2.7656
H -1.6972 1.8787 -0.8395
C -0.6724 0.6027 0.4930
O 0.5056 -2.5749 -3.2614
H 1.9305 -0.5582 -2.5143
C 0.7223 -2.5002 3.3630
C -2.5095 2.0652 2.4561
N 0.3196 0.6301 -1.7403
H -1.0086 -1.4208 -2.5944
H 0.5417 2.5948 -1.0378
H -0.3427 -2.7332 3.3496
C 0.0575 -1.5316 -2.8590
C -1.6371 1.6230 0.2120
H 1.2803 -3.3388 3.7624
N -2.5439 1.9014 3.6045
C 0.9563 -1.0246 0.0366
H -3.1704 2.9996 0.6557
H 0.8732 0.2236 -3.6876
C 0.9819 1.9336 -1.7779
S -0.5514 -0.2533 1.9974
C 0.2124 0.0833 -0.4419
H 2.0557 1.8493 -1.5724
C 0.8891 -0.2777 -2.7162
C -2.4747 2.2744 1.0485
O 1.2070 -2.3033 2.0386

CC(=O)C[C@@H]1C=C1c1cccs1, C10H10OS:

Vibrational wavenumbers, cm⁻¹: 26, 52, 76, 87, 106, 124, 170, 232, 355, 359, 411, 449, 470, 489, 544, 581, 606, 672, 697, 721, 759, 831, 836, 865, 873, 880, 935, 942, 983, 1024, 1063, 1071, 1087, 1098, 1165, 1192, 1219, 1255, 1262, 1351, 1380, 1396, 1412, 1449, 1459, 1474, 1486, 1548, 1770, 1806, 3016, 3044, 3055, 3087, 3114, 3163, 3218, 3229, 3252, 3282
Zero-point energy: 106.6 kcal/mol
Entropy at 298.15 K (vibrations below 60 cm^-1 counted as 60): 460.6 J/(mol K)
Rotational constants (GHz): 1.586, 0.474, 0.389

22
CC(=O)C[C@@H]1C=C1c1cccs1 C10H10OS
C 0.8550 0.9263 1.7556
H 1.7754 0.9733 -2.9618
H 0.3042 1.5265 3.7322
H 0.5272 2.0810 0.0080
C 1.3081 1.4194 0.3961
H -0.7472 -1.6434 0.5996
C 0.6947 1.9765 2.8252
H 2.3597 -0.3799 -0.2614
H 1.6603 2.4400 3.0300
S -1.6150 -1.3036 -2.8798
C -2.7130 -2.2997 -2.0272
C -2.3738 -2.4228 -0.7077
C 1.5901 0.3144 -0.5916
C 0.5016 -0.2228 -1.4737
O 0.6322 -0.2447 1.9760
H -2.9410 -3.0092 -0.0023
C -0.6720 -1.0340 -1.4599
H -3.5507 -2.7415 -2.5396
C 1.3911 0.5220 -2.0666
H 2.1888 2.0524 0.5462
H 0.0265 2.7659 2.4806
C -1.2021 -1.6962 -0.3782